Relaxed molecules: computed positions (Å); atoms in no particular order

{"atoms": ["C", "H", "N", "C", "C", "C", "C", "C", "C", "H", "H", "C", "C", "C", "C", "H", "N", "H", "H", "H", "H", "C", "H", "H", "H", "C", "C", "C", "H"],
 "positions": [[3.01, -2.531, -2.788], [-0.819, 2.837, 2.732], [6.284, -1.514, -2.176], [5.45, -2.132, -2.683], [-2.876, 0.711, 1.085], [2.765, -1.601, -1.857], [1.187, -0.341, -0.451], [-0.372, 0.926, 0.952], [-1.737, 2.357, 2.418], [-5.008, 0.65, 1.299], [4.422, -2.741, -4.386], [4.373, -2.898, -3.307], [1.435, -1.28, -1.388], [-4.128, 2.162, 2.544], [-5.385, 2.59, 3.085], [4.568, -3.959, -3.141], [-6.4, 2.937, 3.521], [-2.866, -0.094, 0.365], [0.478, 1.458, 1.365], [2.019, 0.205, -0.019], [3.591, -1.05, -1.42], [-4.088, 1.124, 1.608], [0.603, -1.828, -1.821], [2.187, -3.084, -3.227], [-0.957, -0.567, -0.426], [-1.676, 1.321, 1.478], [-0.137, -0.015, 0.017], [-2.944, 2.779, 2.948], [-2.978, 3.58, 3.673]]}

Bonds of each atom but hydrogen, with their lengths:
C1: C6 1.339, C12 1.504, H24 1.084
N3: C4 1.155
C4: N3 1.155, C12 1.462
C5: H18 1.080, C22 1.383, C26 1.402
C6: C1 1.339, C13 1.446, H21 1.085
C7: C13 1.350, H20 1.085, C27 1.442
C8: H19 1.084, C26 1.461, C27 1.347
C9: H2 1.082, C26 1.400, C28 1.384
C12: C1 1.504, C4 1.462, H11 1.091, H16 1.091
C13: C6 1.446, C7 1.350, H23 1.086
C14: C15 1.434, C22 1.398, C28 1.395
C15: C14 1.434, N17 1.158
N17: C15 1.158
C22: C5 1.383, H10 1.080, C14 1.398
C26: C5 1.402, C8 1.461, C9 1.400
C27: C7 1.442, C8 1.347, H25 1.083
C28: C9 1.384, C14 1.395, H29 1.081

Double bonds: C1=C6, C7=C13, C8=C27
Triple bonds: N3#C4, C15#N17
Aromatic bonds: C5:C22, C5:C26, C9:C26, C9:C28, C14:C22, C14:C28

SMILES: N#CC/C=C/C=C/C=C/c1ccc(C#N)cc1

Atoms in the order of the SMILES: N3, C4, C12, C1, C6, C13, C7, C27, C8, C26, C9, C28, C14, C15, N17, C22, C5


{"atoms": ["H", "S", "C", "H", "H", "H", "H", "C", "H", "H", "H", "C", "H", "H", "C", "C", "H", "C", "H", "O", "C", "H", "H", "C", "O"],
 "positions": [[2.353, -0.343, 0.267], [-0.379, -1.66, -1.39], [0.116, 0.991, -1.397], [2.846, -0.44, 1.952], [2.264, 1.086, 1.304], [0.134, 2.176, 1.664], [-0.251, 3.079, -0.975], [-0.391, 1.776, 0.797], [0.517, -0.073, 2.706], [1.3, 2.475, -0.427], [0.617, -1.475, 1.651], [-0.236, -0.072, -0.672], [0.316, 0.957, -2.458], [-2.378, -2.027, -0.19], [0.245, 2.214, -0.537], [0.708, -0.389, 1.678], [-1.418, 2.137, 0.84], [2.121, 0.005, 1.273], [-1.352, -0.147, 1.172], [0.333, -2.595, -0.565], [-2.101, -2.025, -1.241], [-2.229, -3.019, -1.664], [-2.669, -1.292, -1.805], [-0.393, 0.225, 0.804], [-0.074, -1.559, -2.787]]}

Bonds of each atom but hydrogen, with their lengths:
S2: C12 1.749, O20 1.436, C21 1.767, O25 1.433
C3: C12 1.334, H13 1.080, C15 1.501
C8: H6 1.090, C15 1.541, H17 1.089, C24 1.551
C12: S2 1.749, C3 1.334, C24 1.514
C15: C3 1.501, H7 1.089, C8 1.541, H10 1.092
C16: H9 1.092, H11 1.090, C18 1.522, C24 1.534
C18: H1 1.089, H4 1.088, H5 1.091, C16 1.522
O20: S2 1.436
C21: S2 1.767, H14 1.087, H22 1.088, H23 1.085
C24: C8 1.551, C12 1.514, C16 1.534, H19 1.092
O25: S2 1.433

Double bonds: S2=O20, S2=O25, C3=C12

SMILES: CC[C@H]1CCC=C1S(C)(=O)=O

Atoms in the order of the SMILES: C18, C16, C24, C8, C15, C3, C12, S2, C21, O25, O20


{"atoms": ["C", "H", "H", "H", "H", "Si", "N", "H", "O", "H", "C", "H", "H", "C", "C", "H", "H", "O", "H", "H", "C", "H", "H", "H", "C", "C", "H", "C", "H", "H", "C", "H"],
 "positions": [[-1.313, -0.094, 3.438], [-3.627, 1.245, 1.52], [-2.456, 2.525, 1.83], [2.839, -4.312, -2.723], [-1.115, 0.793, 4.042], [-1.34, 0.312, 1.616], [0.462, 1.482, -0.209], [0.303, 3.086, -1.52], [2.127, -2.587, -1.974], [0.558, 1.89, 1.823], [0.304, 2.898, -0.449], [1.117, 3.47, 0.009], [1.889, -3.351, -3.89], [-2.634, 1.613, 1.259], [2.629, -3.315, -3.093], [-2.647, 1.871, 0.199], [-2.706, -1.568, 0.796], [1.942, -0.82, -3.353], [-1.002, -2.022, 0.843], [1.156, 0.31, 1.377], [0.954, 0.679, -1.171], [-1.598, -1.006, -0.463], [3.535, -2.851, -3.477], [-0.64, 3.251, -0.034], [1.808, -1.299, -2.245], [-1.691, -1.211, 0.603], [1.228, -1.196, -0.149], [1.309, -0.626, -1.06], [-0.543, -0.833, 3.666], [1.062, 1.141, -2.144], [0.359, 1.031, 1.175], [-2.271, -0.506, 3.76]]}

Bonds of each atom but hydrogen, with their lengths:
C1: H5 1.091, Si6 1.867, H29 1.091, H32 1.091
Si6: C1 1.867, C14 1.869, C26 1.862, C31 1.897
N7: C11 1.445, C21 1.346, C31 1.459
O9: C15 1.426, C25 1.354
C11: N7 1.445, H8 1.087, H12 1.094, H24 1.090
C14: H2 1.091, H3 1.091, Si6 1.869, H16 1.091
C15: H4 1.084, O9 1.426, H13 1.088, H23 1.088
O18: C25 1.215
C21: N7 1.346, C28 1.357, H30 1.083
C25: O9 1.354, O18 1.215, C28 1.451
C26: Si6 1.862, H17 1.093, H19 1.091, H22 1.090
C28: C21 1.357, C25 1.451, H27 1.078
C31: Si6 1.897, N7 1.459, H10 1.094, H20 1.094

Double bonds: O18=C25, C21=C28

SMILES: COC(=O)/C=C/N(C)C[Si](C)(C)C

Atoms in the order of the SMILES: C15, O9, C25, O18, C28, C21, N7, C11, C31, Si6, C1, C14, C26


{"atoms": ["H", "C", "H", "H", "C", "H", "H", "C", "H", "C", "H", "C", "C", "H", "N", "H", "H", "H", "H", "H", "H", "H", "C"],
 "positions": [[0.784, 0.293, 1.976], [-0.432, -0.444, -0.474], [-2.841, -2.364, 0.781], [2.197, 1.64, -1.197], [1.486, 0.829, -1.363], [-1.033, -0.242, -1.353], [0.915, 1.057, -2.265], [-0.233, 1.958, 0.052], [-0.495, -2.594, -1.019], [0.556, 0.667, -0.161], [2.046, -0.089, -1.541], [-0.133, -1.906, -0.27], [-1.176, -1.219, 0.568], [-0.905, 1.864, 0.906], [-2.55, -1.537, 0.277], [-3.16, -0.782, 0.561], [-0.902, -1.034, 1.602], [-0.835, 2.193, -0.828], [0.792, -2.182, 0.212], [0.438, 2.798, 0.237], [2.087, 1.222, 1.244], [1.997, -0.514, 0.973], [1.399, 0.391, 1.082]]}

Bonds of each atom but hydrogen, with their lengths:
C2: H6 1.084, C10 1.519, C12 1.506, C13 1.497
C5: H4 1.091, H7 1.092, C10 1.528, H11 1.090
C8: C10 1.528, H14 1.091, H18 1.092, H20 1.091
C10: C2 1.519, C5 1.528, C8 1.528, C23 1.527
C12: C2 1.506, H9 1.080, C13 1.504, H19 1.079
C13: C2 1.497, C12 1.504, N15 1.440, H17 1.086
N15: H3 1.011, C13 1.440, H16 1.011
C23: H1 1.090, C10 1.527, H21 1.091, H22 1.090

SMILES: CC(C)(C)[C@H]1C[C@@H]1N

Atoms in the order of the SMILES: C5, C10, C23, C8, C2, C12, C13, N15


{"atoms": ["O", "H", "H", "C", "N", "O", "P", "O", "H", "C", "C", "C", "C", "O", "H", "O", "H", "H", "C"],
 "positions": [[0.206, 3.161, 0.888], [1.827, 3.449, -1.353], [1.982, -0.479, 1.045], [-0.858, -1.836, -0.158], [-1.539, -3.135, -0.279], [-0.971, -4.113, 0.182], [1.26, 2.147, 0.257], [2.514, 2.064, 0.997], [-1.318, 1.408, -0.927], [-0.846, 0.514, -0.545], [0.38, -1.79, 0.459], [0.405, 0.591, 0.07], [-1.489, -0.708, -0.665], [1.315, 2.644, -1.242], [0.373, 3.288, 1.827], [-2.628, -3.152, -0.832], [0.824, -2.697, 0.837], [-2.455, -0.801, -1.135], [1.015, -0.559, 0.571]]}

Bonds of each atom but hydrogen, with their lengths:
O1: P7 1.593, H15 0.962
C4: N5 1.472, C11 1.384, C13 1.388
N5: C4 1.472, O6 1.221, O16 1.221
O6: N5 1.221
P7: O1 1.593, O8 1.458, C12 1.785, O14 1.580
O8: P7 1.458
C10: H9 1.081, C12 1.396, C13 1.386
C11: C4 1.384, H17 1.078, C19 1.390
C12: P7 1.785, C10 1.396, C19 1.395
C13: C4 1.388, C10 1.386, H18 1.078
O14: H2 0.960, P7 1.580
O16: N5 1.221
C19: H3 1.080, C11 1.390, C12 1.395

Double bonds: N5=O16, P7=O8
Aromatic bonds: C4:C11, C4:C13, C10:C12, C10:C13, C11:C19, C12:C19

SMILES: O=[N+]([O-])c1ccc(P(=O)(O)O)cc1

Atoms in the order of the SMILES: O16, N5, O6, C4, C11, C19, C12, P7, O8, O1, O14, C10, C13


{"atoms": ["C", "O", "H", "H", "C", "C", "C", "C", "C", "H", "O", "H", "H", "C", "C", "H", "H", "H", "C", "C", "H", "C", "H", "C", "H", "H", "H", "H"],
 "positions": [[-2.555, -2.629, 1.243], [-1.412, -2.932, 0.431], [-2.944, -1.281, -1.002], [4.063, 1.418, 1.692], [3.69, 1.981, 0.838], [2.48, 1.32, 0.241], [-0.985, -0.595, -1.506], [1.225, -0.683, -0.298], [-2.678, 0.589, -0.087], [3.46, 2.993, 1.168], [-2.824, 0.959, 1.052], [-1.02, -1.079, 1.384], [-1.352, -0.021, -2.359], [1.49, 2.071, -0.39], [-1.718, -1.561, 0.711], [3.083, -0.671, 0.766], [-0.728, -1.59, -1.87], [4.497, 2.046, 0.107], [-2.131, -0.757, -0.488], [0.235, 0.071, -0.928], [-0.366, 2.064, -1.456], [2.329, -0.066, 0.278], [-2.464, -2.912, 2.283], [0.385, 1.456, -0.967], [-3.511, -2.834, 0.775], [1.123, -1.759, -0.251], [-2.955, 1.248, -0.932], [1.585, 3.148, -0.432]]}

Bonds of each atom but hydrogen, with their lengths:
C1: O2 1.434, C15 1.457, H23 1.082, H25 1.084
O2: C1 1.434, C15 1.432
C5: H4 1.089, C6 1.502, H10 1.089, H18 1.091
C6: C5 1.502, C14 1.394, C22 1.395
C7: H13 1.092, H17 1.090, C19 1.541, C20 1.505
C8: C20 1.395, C22 1.390, H26 1.082
C9: O11 1.206, C19 1.507, H27 1.107
O11: C9 1.206
C14: C6 1.394, C24 1.390, H28 1.082
C15: C1 1.457, O2 1.432, H12 1.083, C19 1.502
C19: H3 1.095, C7 1.541, C9 1.507, C15 1.502
C20: C7 1.505, C8 1.395, C24 1.394
C22: C6 1.395, C8 1.390, H16 1.083
C24: C14 1.390, C20 1.394, H21 1.083

Double bond: C9=O11
Aromatic bonds: C6:C14, C6:C22, C8:C20, C8:C22, C14:C24, C20:C24

SMILES: Cc1ccc(C[C@H](C=O)[C@H]2CO2)cc1

Atoms in the order of the SMILES: C5, C6, C14, C24, C20, C7, C19, C9, O11, C15, C1, O2, C8, C22